**Conformers (computed, isolated molecules, atoms numbered as in the SMILES, hydrogens last, machine-learned potential, ±0.1 kcal/mol)**

**COC/C=C/C=C/C=C\C1CC1**

| conformer | shape | ΔE (kcal/mol) |
| --- | --- | --- |
| 1 | C1-O2-C3-C4 70°; O2-C3-C4-C5 -124°; C4-C5-C6-C7 -179°; C6-C7-C8-C9 -178°; C8-C9-C10-C11 -141° | 0.00 |
| 2 | C1-O2-C3-C4 180°; O2-C3-C4-C5 1°; C4-C5-C6-C7 -180°; C6-C7-C8-C9 179°; C8-C9-C10-C11 75° | 0.18 |
| 3 | C1-O2-C3-C4 -80°; O2-C3-C4-C5 -11°; C4-C5-C6-C7 180°; C6-C7-C8-C9 -179°; C8-C9-C10-C11 -146° | 0.70 |
| 4 | C1-O2-C3-C4 -70°; O2-C3-C4-C5 -112°; C4-C5-C6-C7 179°; C6-C7-C8-C9 179°; C8-C9-C10-C11 56° | 1.39 |
| 5 | C1-O2-C3-C4 -176°; O2-C3-C4-C5 -126°; C4-C5-C6-C7 -180°; C6-C7-C8-C9 -180°; C8-C9-C10-C11 -36° | 1.54 |

**COc1nccc(SC)n1**

| conformer | shape | ΔE (kcal/mol) |
| --- | --- | --- |
| 1 | C1-O2-C3-N4 0°; C6-C7-S8-C9 -179° | 0.00 |
| 2 | C1-O2-C3-N4 180°; C6-C7-S8-C9 -180° | 0.88 |

**CC(=O)NN[C@H]1[C@H]2NCCC[C@H]2C[C@H]1C(C)(C)C**

| conformer | shape | ΔE (kcal/mol) |
| --- | --- | --- |
| 1 | C1-C2-N4-N5 -178°; C2-N4-N5-C6 -72°; N4-N5-C6-C7 137°; C13-C14-C15-C16 173°; hydrogen bond N5-H···N8 2.05 Å | 0.00 |
| 2 | C1-C2-N4-N5 175°; C2-N4-N5-C6 104°; N4-N5-C6-C7 53°; C13-C14-C15-C16 65°; C6 on C7 equatorial; C13 on C12 axial; hydrogen bond N5-H···O3 2.18 Å | 0.86 |
| 3 | C1-C2-N4-N5 -170°; C2-N4-N5-C6 -119°; N4-N5-C6-C7 82°; C13-C14-C15-C16 43°; hydrogen bond N8-H···O3 2.03 Å | 3.74 |
| 4 | C1-C2-N4-N5 -167°; C2-N4-N5-C6 -147°; N4-N5-C6-C7 -62°; C13-C14-C15-C16 173°; hydrogen bond N4-H···N8 2.11 Å | 3.97 |

**CC(=O)NN[C@H]1[C@H]2NCCC[C@@H]2C[C@H]1C(C)(C)C**

| conformer | shape | ΔE (kcal/mol) |
| --- | --- | --- |
| 1 | C1-C2-N4-N5 -175°; C2-N4-N5-C6 -73°; N4-N5-C6-C7 141°; C13-C14-C15-C16 -60°; C6 on C7 equatorial; C13 on C12 equatorial; hydrogen bond N5-H···N8 2.17 Å | 0.00 |
| 2 | C1-C2-N4-N5 174°; C2-N4-N5-C6 106°; N4-N5-C6-C7 76°; C13-C14-C15-C16 -64°; C6 on C7 equatorial; C13 on C12 equatorial; hydrogen bond N5-H···O3 2.16 Å | 0.11 |
| 3 | C1-C2-N4-N5 11°; C2-N4-N5-C6 107°; N4-N5-C6-C7 62°; C13-C14-C15-C16 -179°; C6 on C7 equatorial; C13 on C12 equatorial; hydrogen bond N4-H···N8 2.13 Å | 1.76 |

**CC(=O)NN[C@H]1[C@H]2NCCC[C@@H]2C[C@@H]1C(C)(C)C**

| conformer | shape | ΔE (kcal/mol) |
| --- | --- | --- |
| 1 | C1-C2-N4-N5 -172°; C2-N4-N5-C6 -113°; N4-N5-C6-C7 -60°; C13-C14-C15-C16 180°; C6 on C7 equatorial; C13 on C12 equatorial; hydrogen bond N5-H···O3 2.20 Å | 0.00 |
| 2 | C1-C2-N4-N5 -176°; C2-N4-N5-C6 95°; N4-N5-C6-C7 83°; C13-C14-C15-C16 -64°; C6 on C7 equatorial; C13 on C12 equatorial; hydrogen bond N4-H···N8 2.23 Å | 0.22 |
| 3 | C1-C2-N4-N5 -179°; C2-N4-N5-C6 82°; N4-N5-C6-C7 78°; C13-C14-C15-C16 -67°; C6 on C7 equatorial; C13 on C12 equatorial | 0.25 |
| 4 | C1-C2-N4-N5 2°; C2-N4-N5-C6 114°; N4-N5-C6-C7 65°; C13-C14-C15-C16 55°; C6 on C7 equatorial; C13 on C12 equatorial; hydrogen bond N4-H···N8 2.23 Å | 2.54 |
| 5 | C1-C2-N4-N5 -2°; C2-N4-N5-C6 -119°; N4-N5-C6-C7 -46°; C13-C14-C15-C16 176°; C6 on C7 equatorial; C13 on C12 equatorial; hydrogen bond N4-H···N8 2.28 Å | 2.86 |

**CC(=O)NN[C@H]1[C@@H]2NCCC[C@H]2C[C@H]1C(C)(C)C**

| conformer | shape | ΔE (kcal/mol) |
| --- | --- | --- |
| 1 | C1-C2-N4-N5 171°; C2-N4-N5-C6 96°; N4-N5-C6-C7 -35°; C13-C14-C15-C16 68°; C6 on C7 equatorial; C13 on C12 equatorial; hydrogen bond N8-H···O3 2.29 Å | 0.00 |
| 2 | C1-C2-N4-N5 171°; C2-N4-N5-C6 94°; N4-N5-C6-C7 66°; C13-C14-C15-C16 -177°; C6 on C7 equatorial; C13 on C12 equatorial | 1.00 |
| 3 | C1-C2-N4-N5 15°; C2-N4-N5-C6 105°; N4-N5-C6-C7 70°; C13-C14-C15-C16 -168°; C6 on C7 equatorial; C13 on C12 equatorial; hydrogen bond N4-H···N8 2.24 Å | 1.53 |
| 4 | C1-C2-N4-N5 -7°; C2-N4-N5-C6 90°; N4-N5-C6-C7 60°; C13-C14-C15-C16 58°; C6 on C7 equatorial; C13 on C12 equatorial | 4.86 |
| 5 | C1-C2-N4-N5 -177°; C2-N4-N5-C6 -76°; N4-N5-C6-C7 145°; C13-C14-C15-C16 -173° | 4.96 |